**Enthalpies of isomers, computed (isolated molecules, 298.15 K)**

**C12H17NO2S (±0.3 kcal/mol)**

isomer: enthalpy above the lowest of these (kcal/mol)
- CN(C)c1cccc(/C=C\CS(C)(=O)=O)c1: 1.0
- CN(C)c1cccc(/C=C/CS(C)(=O)=O)c1: 0.0

**C8H15NO (±0.2 kcal/mol)**

- CC(=O)[C@H]1CC[C@@H](N)CC1: 1.5
- CC(=O)[C@H]1CC[C@H](N)CC1: 0.0

**C15H25N4OP (±0.3 kcal/mol)**

- CN[C@@H]1CCCC[C@H]1Nc1nnc(C(C)=O)cc1P(C)C: 4.9
- CN[C@@H]1CCCC[C@@H]1Nc1nnc(C(C)=O)cc1P(C)C: 0.0

**C5H6O3 (±0.4 kcal/mol)**

- C#CCC(=O)OCO: 27.5
- O=C(O)CC#CCO: 24.5
- C=COC(=O)CC=O: 10.2
- O=CCC(=O)CC=O: 9.6
- CC(=O)/C=C(\O)C=O: 1.6
- C=CCC(=O)C(=O)O: 0.0

**C7H15BrO2 (±0.5 kcal/mol)**

- CC(C)(C)[C@@H](O)[C@H](O)CBr: 2.5
- CC(C)(C)C[C@@H](O)[C@@H](O)Br: 0.0

**C9H12N2O2S2 (±0.7 kcal/mol)**

- C[C@@H]1[C@@H](Sc2ncno2)CSC[C@@H]1C=O: 27.4
- COc1ccc(NC(=S)N[S@@](C)=O)cc1: 18.7
- C[C@@]1(S(=O)(=O)c2cnccn2)CCCS1: 13.1
- C=Cc1cc(N)c(SC)cc1S(N)(=O)=O: 6.1
- CS(=O)(=O)[C@@H]1CS[C@H](N)c2cccnc21: 0.0

**C7H5N3O2 (±0.5 kcal/mol)**

- CC#Cc1ccnc([N+](=O)[O-])n1: 104.0
- C#CCCOc1onnc1C#N: 98.7
- COC(=O)c1ncc(C#N)cn1: 11.8
- O=C(O)c1ccc2nn[nH]c2c1: 0.0

**C20H26FNO2 (±1 kcal/mol)**

- CC(C)(C)c1occ2cccc(O[C@@]34CCN[C@@H]3CCC[C@H]4F)c12: 42.3
- CC(=O)N[C@@]1(F)CC[C@H]2CCC[C@@]2(CC(=O)c2ccccc2)CC1: 0.0